Electron affinities of radicals, computed (gas phase, 298.15 K, ±2 kJ/mol)

radical: anion, electron affinity (kJ/mol)
[CH2]C(=O)OC(O)CCCl: [CH2-]C(=O)OC(O)CCCl, 227.4